**Conformers, calculated (gas phase, atoms numbered as in the SMILES, hydrogens last, machine-learned potential, ±0.4 kJ/mol)**

**C=Cc1ccc(-c2ccccc2)[nH]1**

| conformer | shape | relative energy (kJ/mol) |
| --- | --- | --- |
| 1 | C1-C2-C3-C4 180°; C5-C6-C7-C8 0° | 0.00 |
| 2 | C1-C2-C3-C4 0°; C5-C6-C7-C8 180° | 4.91 |

**C=Cc1ccc(C#N)[nH]1**

| conformer | shape | relative energy (kJ/mol) |
| --- | --- | --- |
| 1 | C1-C2-C3-C4 -180° | 0.00 |
| 2 | C1-C2-C3-C4 0° | 3.20 |

**C=Cc1ccc(COC)[nH]1**

| conformer | shape | relative energy (kJ/mol) |
| --- | --- | --- |
| 1 | C1-C2-C3-C4 180°; C5-C6-C7-O8 -135°; C6-C7-O8-C9 69° | 0.00 |
| 2 | C1-C2-C3-C4 -180°; C5-C6-C7-O8 -145°; C6-C7-O8-C9 -176° | 3.57 |
| 3 | C1-C2-C3-C4 2°; C5-C6-C7-O8 131°; C6-C7-O8-C9 -67° | 4.90 |
| 4 | C1-C2-C3-C4 -179°; C5-C6-C7-O8 -178°; C6-C7-O8-C9 179° | 5.31 |
| 5 | C1-C2-C3-C4 -1°; C5-C6-C7-O8 -146°; C6-C7-O8-C9 -177° | 8.57 |